## Calculated bond strengths (gas phase, 298.15 K, some bonds left out, from a machine-learned potential, ±2 kJ/mol)

### CC(=O)C1CN(CN)CCO1

{"bond": "C-C", "radicals_formed": "[CH3] + NCN1CCOC([C]=O)C1", "bond_dissociation_enthalpy_kj_per_mol": 359}
{"bond": "C-C", "radicals_formed": "C[C]=O + NCN1C[CH]OCC1", "bond_dissociation_enthalpy_kj_per_mol": 339}
{"bond": "C-N", "radicals_formed": "CC(=O)C1C[N]CCO1 + [CH2]N", "bond_dissociation_enthalpy_kj_per_mol": 322}
{"bond": "C-N", "radicals_formed": "[CH2]N1CCOC(C(C)=O)C1 + [NH2]", "bond_dissociation_enthalpy_kj_per_mol": 339}
{"bond": "C-H", "radicals_formed": "[CH2]C(=O)C1CN(CN)CCO1 + [H]", "bond_dissociation_enthalpy_kj_per_mol": 400}
{"bond": "C-H", "radicals_formed": "CC(=O)C1[CH]N(CN)CCO1 + [H]", "bond_dissociation_enthalpy_kj_per_mol": 386}
{"bond": "C-H", "radicals_formed": "CC(=O)C1CN([CH]N)CCO1 + [H]", "bond_dissociation_enthalpy_kj_per_mol": 387}
{"bond": "N-H", "radicals_formed": "CC(=O)C1CN(C[NH])CCO1 + [H]", "bond_dissociation_enthalpy_kj_per_mol": 422}
{"bond": "C-H", "radicals_formed": "CC(=O)C1CN(CN)[CH]CO1 + [H]", "bond_dissociation_enthalpy_kj_per_mol": 388}
{"bond": "C-H", "radicals_formed": "CC(=O)C1CN(CN)C[CH]O1 + [H]", "bond_dissociation_enthalpy_kj_per_mol": 408}

### COC(=O)C(O)CC=O

{"bond": "C-O", "radicals_formed": "[CH3] + [O]C(=O)C(O)CC=O", "bond_dissociation_enthalpy_kj_per_mol": 375}
{"bond": "C-O", "radicals_formed": "C[O] + O=[C]C(O)CC=O", "bond_dissociation_enthalpy_kj_per_mol": 423}
{"bond": "C-C", "radicals_formed": "CO[C]=O + O=CC[CH]O", "bond_dissociation_enthalpy_kj_per_mol": 371}
{"bond": "C-O", "radicals_formed": "COC(=O)[CH]CC=O + [OH]", "bond_dissociation_enthalpy_kj_per_mol": 378}
{"bond": "C-C", "radicals_formed": "COC(=O)[CH]O + [CH2]C=O", "bond_dissociation_enthalpy_kj_per_mol": 289}
{"bond": "C-C", "radicals_formed": "[CH2]C(O)C(=O)OC + [CH]=O", "bond_dissociation_enthalpy_kj_per_mol": 354}
{"bond": "C-H", "radicals_formed": "[CH2]OC(=O)C(O)CC=O + [H]", "bond_dissociation_enthalpy_kj_per_mol": 420}
{"bond": "C-H", "radicals_formed": "COC(=O)[C](O)CC=O + [H]", "bond_dissociation_enthalpy_kj_per_mol": 352}
{"bond": "O-H", "radicals_formed": "COC(=O)C([O])CC=O + [H]", "bond_dissociation_enthalpy_kj_per_mol": 461}
{"bond": "C-H", "radicals_formed": "COC(=O)C(O)[CH]C=O + [H]", "bond_dissociation_enthalpy_kj_per_mol": 392}
{"bond": "C-H", "radicals_formed": "COC(=O)C(O)C[C]=O + [H]", "bond_dissociation_enthalpy_kj_per_mol": 376}

### CB(C)CCC(=O)O

{"bond": "C-B", "radicals_formed": "C[B]C + [CH2]CC(=O)O", "bond_dissociation_enthalpy_kj_per_mol": 440}
{"bond": "C-C", "radicals_formed": "[CH2]B(C)C + [CH2]C(=O)O", "bond_dissociation_enthalpy_kj_per_mol": 346}
{"bond": "C-C", "radicals_formed": "[CH2]CB(C)C + O=[C]O", "bond_dissociation_enthalpy_kj_per_mol": 391}
{"bond": "C-O", "radicals_formed": "CB(C)CC[C]=O + [OH]", "bond_dissociation_enthalpy_kj_per_mol": 473}
{"bond": "C-H", "radicals_formed": "[CH2]B(C)CCC(=O)O + [H]", "bond_dissociation_enthalpy_kj_per_mol": 412}
{"bond": "C-H", "radicals_formed": "CB(C)[CH]CC(=O)O + [H]", "bond_dissociation_enthalpy_kj_per_mol": 406}
{"bond": "O-H", "radicals_formed": "CB(C)CCC([O])=O + [H]", "bond_dissociation_enthalpy_kj_per_mol": 469}

### CN(C)c1ccc(C#N)cn1

{"bond": "C-N", "radicals_formed": "[CH3] + C[N]c1ccc(C#N)cn1", "bond_dissociation_enthalpy_kj_per_mol": 319}
{"bond": "C-N", "radicals_formed": "C[N]C + N#Cc1cc[c]nc1", "bond_dissociation_enthalpy_kj_per_mol": 416}
{"bond": "C-C", "radicals_formed": "CN(C)c1cc[c]cn1 + [C]#N", "bond_dissociation_enthalpy_kj_per_mol": 572}
{"bond": "C-H", "radicals_formed": "[CH2]N(C)c1ccc(C#N)cn1 + [H]", "bond_dissociation_enthalpy_kj_per_mol": 380}
{"bond": "C-H", "radicals_formed": "CN(C)c1[c]cc(C#N)cn1 + [H]", "bond_dissociation_enthalpy_kj_per_mol": 467}
{"bond": "C-H", "radicals_formed": "CN(C)c1c[c]c(C#N)cn1 + [H]", "bond_dissociation_enthalpy_kj_per_mol": 475}
{"bond": "C-H", "radicals_formed": "CN(C)c1ccc(C#N)[c]n1 + [H]", "bond_dissociation_enthalpy_kj_per_mol": 451}

### CCc1cccc(CC[N+](=O)[O-])c1

{"bond": "C-C", "radicals_formed": "[CH3] + [CH2]c1cccc(CC[N+](=O)[O-])c1", "bond_dissociation_enthalpy_kj_per_mol": 326}
{"bond": "C-C", "radicals_formed": "[CH2]C + O=[N+]([O-])CCc1c[c]ccc1", "bond_dissociation_enthalpy_kj_per_mol": 430}
{"bond": "C-C", "radicals_formed": "CCc1c[c]ccc1 + [CH2]C[N+](=O)[O-]", "bond_dissociation_enthalpy_kj_per_mol": 437}
{"bond": "C-C", "radicals_formed": "[CH2]c1cccc(CC)c1 + [CH2][N+](=O)[O-]", "bond_dissociation_enthalpy_kj_per_mol": 331}
{"bond": "C-H", "radicals_formed": "[CH2]Cc1cccc(CC[N+](=O)[O-])c1 + [H]", "bond_dissociation_enthalpy_kj_per_mol": 427}
{"bond": "C-H", "radicals_formed": "C[CH]c1cccc(CC[N+](=O)[O-])c1 + [H]", "bond_dissociation_enthalpy_kj_per_mol": 369}
{"bond": "C-H", "radicals_formed": "CCc1[c]ccc(CC[N+](=O)[O-])c1 + [H]", "bond_dissociation_enthalpy_kj_per_mol": 472}
{"bond": "C-H", "radicals_formed": "CCc1c[c]cc(CC[N+](=O)[O-])c1 + [H]", "bond_dissociation_enthalpy_kj_per_mol": 471}
{"bond": "C-H", "radicals_formed": "CCc1cc[c]c(CC[N+](=O)[O-])c1 + [H]", "bond_dissociation_enthalpy_kj_per_mol": 472}
{"bond": "C-H", "radicals_formed": "CCc1cccc([CH]C[N+](=O)[O-])c1 + [H]", "bond_dissociation_enthalpy_kj_per_mol": 374}
{"bond": "C-H", "radicals_formed": "CCc1cccc(C[CH][N+](=O)[O-])c1 + [H]", "bond_dissociation_enthalpy_kj_per_mol": 406}
{"bond": "C-H", "radicals_formed": "CCc1[c]c(CC[N+](=O)[O-])ccc1 + [H]", "bond_dissociation_enthalpy_kj_per_mol": 471}
{"bond": "C-N", "radicals_formed": "[CH2]Cc1cccc(CC)c1 + O=[N+][O-]", "bond_dissociation_enthalpy_kj_per_mol": 263}

### NC(CCc1ccccc1)C(F)(F)F

{"bond": "C-N", "radicals_formed": "[NH2] + FC(F)(F)[CH]CCc1ccccc1", "bond_dissociation_enthalpy_kj_per_mol": 373}
{"bond": "C-C", "radicals_formed": "N[CH]C(F)(F)F + [CH2]Cc1ccccc1", "bond_dissociation_enthalpy_kj_per_mol": 356}
{"bond": "C-C", "radicals_formed": "[CH2]C(N)C(F)(F)F + [CH2]c1ccccc1", "bond_dissociation_enthalpy_kj_per_mol": 332}
{"bond": "C-C", "radicals_formed": "[CH2]CC(N)C(F)(F)F + [c]1ccccc1", "bond_dissociation_enthalpy_kj_per_mol": 434}
{"bond": "C-C", "radicals_formed": "N[CH]CCc1ccccc1 + F[C](F)F", "bond_dissociation_enthalpy_kj_per_mol": 398}
{"bond": "C-F", "radicals_formed": "NC(CCc1ccccc1)[C](F)F + [F]", "bond_dissociation_enthalpy_kj_per_mol": 535}
{"bond": "N-H", "radicals_formed": "[NH]C(CCc1ccccc1)C(F)(F)F + [H]", "bond_dissociation_enthalpy_kj_per_mol": 432}
{"bond": "C-H", "radicals_formed": "N[C](CCc1ccccc1)C(F)(F)F + [H]", "bond_dissociation_enthalpy_kj_per_mol": 386}
{"bond": "C-H", "radicals_formed": "NC([CH]Cc1ccccc1)C(F)(F)F + [H]", "bond_dissociation_enthalpy_kj_per_mol": 421}
{"bond": "C-H", "radicals_formed": "NC(C[CH]c1ccccc1)C(F)(F)F + [H]", "bond_dissociation_enthalpy_kj_per_mol": 373}
{"bond": "C-H", "radicals_formed": "NC(CCc1[c]cccc1)C(F)(F)F + [H]", "bond_dissociation_enthalpy_kj_per_mol": 473}
{"bond": "C-H", "radicals_formed": "NC(CCc1c[c]ccc1)C(F)(F)F + [H]", "bond_dissociation_enthalpy_kj_per_mol": 471}
{"bond": "C-H", "radicals_formed": "NC(CCc1cc[c]cc1)C(F)(F)F + [H]", "bond_dissociation_enthalpy_kj_per_mol": 472}